# Enthalpies of isomers, calculated (isolated molecules, 298.15 K)

## C6H13NOS (±0.4 kcal/mol)

isomer: enthalpy above the lowest of these (kcal/mol)
- CS[C@H]1C[C@H](CN)CO1: 0.0
- CS[C@H]1CO[C@H](CN)C1: 0.5
- CS[C@H]1CCNCCO1: 7.2
- CN(C)[C@H]1CO[C@@H](S)C1: 10.0
- ON[C@H]1CCCSCC1: 25.9

## C11H20O (±0.2 kcal/mol)

- C1CC[C@H]2CCCC[C@H]2COC1: 0.0
- C1CC[C@H]2CCCC[C@@H]2COC1: 1.5

## C10H12N4O4 (±0.8 kcal/mol)

- COC(=O)c1cc(NC(C)=O)nc(NC(C)=O)n1: 0.0
- CN[C@H](CO)OC(=O)n1cc(C(C)=O)nc1C#N: 41.4
- NC(=O)CNC(=O)[C@H](N)c1ccc([N+](=O)[O-])cc1: 70.2
- C[C@H](c1cc(CO)c(C#N)c([N+](=O)[O-])n1)[C@@H](N)O: 107.9
- O=C[C@H]1CC[C@@H]([N+](=O)[O-])c2c(ncnc2NO)C1: 130.5
- CCOc1cnn(C)c1Oc1cc([N+](=O)[O-])c[nH]1: 142.4
- O=C(C[C@]1([N+](=O)[O-])CC[C@H]1CO)c1cncnn1: 144.4

## C16H25N3S (±0.9 kcal/mol)

- CCc1cncnc1CC[C@H]1CCN[C@H]2CSCC[C@H]12: 0.0
- CN1C[C@H]2N[C@H](CNc3ccccc3)CC[C@@H]2C[C@@H]1S: 10.2
- C[C@]12N[C@@H](Cc3ccccn3)CCCC[C@H]1CNCS2: 14.2
- CN(C)[C@H]1CS[C@H](CCc2ccncc2)[C@H]2NCC[C@@H]21: 19.2
- CC(C)(C)[C@H]1c2ccccc2S[C@@H]1CNC1CNNC1: 26.6
- c1cc2c([nH]1)CC[C@H](/N=N/[C@@H]1CCCCCCS1)CC2: 36.9

## C18H22N2OS2 (±1 kcal/mol)

- CN[C@H]1S[C@H](Oc2cccs2)CCC[C@@H]1/N=C/c1ccccc1: 0.0
- C=C[C@H]1S[C@H]2CCCC[C@]2(/N=C/c2ccccc2)[C@]1(S)/C=N/O: 19.7

## C9H12N2O (±0.5 kcal/mol)

- CN(C=O)Cc1ccc(N)cc1: 0.0
- CCN(C=O)Cc1ccncc1: 6.2
- CC(=O)C[C@H](N)c1ccncc1: 7.1
- CC(C)(C)c1ncc(C=O)cn1: 8.7
- CC(=O)c1cccc(N(C)C)n1: 9.0
- N=C(CCN)Oc1ccccc1: 14.6
- C/N=C(\N)COc1ccccc1: 17.3
- CC(=O)c1cnccc1N(C)C: 19.4
- C=C(C)c1ccnc(COC)n1: 31.1
- CCc1c(C(C)C)noc1C#N: 40.5
- c1cc(/N=N/C2CCCC2)co1: 51.9
- CC[C@H](Cc1ccncc1)N=O: 57.9

## C7H10BrFO (±0.2 kcal/mol)

- C=C[C@H](CF)OC/C=C\Br: 0.0
- C=C[C@H](CF)OC/C=C/Br: 0.7

## C5H9N5O (±0.2 kcal/mol)

- CC(C)(/C=N/O)n1ncnn1: 0.0
- CC(C)(/C=N\O)n1ncnn1: 1.7